Bond dissociation enthalpy by substituent (calculated, isolated molecules, 298.15 K, machine-learned potential, ±0.6 kcal/mol):

substituent: molecule; product; bond dissociation enthalpy (kcal/mol)
tert-butyl: CC(C)(C)c1cccc(C(=O)NCS(C)(=O)=O)c1; CC(C)(C)c1[c]c(C(=O)NCS(C)(=O)=O)ccc1 + [H]; 109.7
carbamoyl: CS(=O)(=O)CNC(=O)c1cccc(C(N)=O)c1; CS(=O)(=O)CNC(=O)c1[c]c(C(N)=O)ccc1 + [H]; 110.0
isopropyl: CC(C)c1cccc(C(=O)NCS(C)(=O)=O)c1; CC(C)c1[c]c(C(=O)NCS(C)(=O)=O)ccc1 + [H]; 110.2
dimethylamino: CN(C)c1cccc(C(=O)NCS(C)(=O)=O)c1; CN(C)c1[c]c(C(=O)NCS(C)(=O)=O)ccc1 + [H]; 110.2
acetamido: CC(=O)Nc1cccc(C(=O)NCS(C)(=O)=O)c1; CC(=O)Nc1[c]c(C(=O)NCS(C)(=O)=O)ccc1 + [H]; 110.3
vinyl: C=Cc1cccc(C(=O)NCS(C)(=O)=O)c1; C=Cc1[c]c(C(=O)NCS(C)(=O)=O)ccc1 + [H]; 110.6
acetoxy: CC(=O)Oc1cccc(C(=O)NCS(C)(=O)=O)c1; CC(=O)Oc1[c]c(C(=O)NCS(C)(=O)=O)ccc1 + [H]; 110.7
ethyl: CCc1cccc(C(=O)NCS(C)(=O)=O)c1; CCc1[c]c(C(=O)NCS(C)(=O)=O)ccc1 + [H]; 110.9
methylthio: CSc1cccc(C(=O)NCS(C)(=O)=O)c1; CSc1[c]c(C(=O)NCS(C)(=O)=O)ccc1 + [H]; 110.9
methyl: Cc1cccc(C(=O)NCS(C)(=O)=O)c1; Cc1[c]c(C(=O)NCS(C)(=O)=O)ccc1 + [H]; 110.9
H: CS(=O)(=O)CNC(=O)c1ccccc1; CS(=O)(=O)CNC(=O)c1[c]cccc1 + [H]; 111.0
aminomethyl: CS(=O)(=O)CNC(=O)c1cccc(CN)c1; CS(=O)(=O)CNC(=O)c1[c]c(CN)ccc1 + [H]; 111.5
methoxy: COc1cccc(C(=O)NCS(C)(=O)=O)c1; COc1[c]c(C(=O)NCS(C)(=O)=O)ccc1 + [H]; 111.8
hydroxymethyl: CS(=O)(=O)CNC(=O)c1cccc(CO)c1; CS(=O)(=O)CNC(=O)c1[c]c(CO)ccc1 + [H]; 111.8
methoxycarbonyl: COC(=O)c1cccc(C(=O)NCS(C)(=O)=O)c1; COC(=O)c1[c]c(C(=O)NCS(C)(=O)=O)ccc1 + [H]; 111.9
formyl: CS(=O)(=O)CNC(=O)c1cccc(C=O)c1; CS(=O)(=O)CNC(=O)c1[c]c(C=O)ccc1 + [H]; 112.2
carboxy: CS(=O)(=O)CNC(=O)c1cccc(C(=O)O)c1; CS(=O)(=O)CNC(=O)c1[c]c(C(=O)O)ccc1 + [H]; 112.2
ethynyl: C#Cc1cccc(C(=O)NCS(C)(=O)=O)c1; C#Cc1[c]c(C(=O)NCS(C)(=O)=O)ccc1 + [H]; 112.3
cyclopropyl: CS(=O)(=O)CNC(=O)c1cccc(C2CC2)c1; CS(=O)(=O)CNC(=O)c1[c]c(C2CC2)ccc1 + [H]; 112.3
amino: CS(=O)(=O)CNC(=O)c1cccc(N)c1; CS(=O)(=O)CNC(=O)c1[c]c(N)ccc1 + [H]; 112.3
bromo: CS(=O)(=O)CNC(=O)c1cccc(Br)c1; CS(=O)(=O)CNC(=O)c1[c]c(Br)ccc1 + [H]; 112.4
trifluoromethyl: CS(=O)(=O)CNC(=O)c1cccc(C(F)(F)F)c1; CS(=O)(=O)CNC(=O)c1[c]c(C(F)(F)F)ccc1 + [H]; 112.5
methylsulfonyl: CS(=O)(=O)CNC(=O)c1cccc(S(C)(=O)=O)c1; CS(=O)(=O)CNC(=O)c1[c]c(S(C)(=O)=O)ccc1 + [H]; 112.6
hydroxy: CS(=O)(=O)CNC(=O)c1cccc(O)c1; CS(=O)(=O)CNC(=O)c1[c]c(O)ccc1 + [H]; 112.7
chloro: CS(=O)(=O)CNC(=O)c1cccc(Cl)c1; CS(=O)(=O)CNC(=O)c1[c]c(Cl)ccc1 + [H]; 112.9
cyano: CS(=O)(=O)CNC(=O)c1cccc(C#N)c1; CS(=O)(=O)CNC(=O)c1[c]c(C#N)ccc1 + [H]; 113.0
acetyl: CC(=O)c1cccc(C(=O)NCS(C)(=O)=O)c1; CC(=O)c1[c]c(C(=O)NCS(C)(=O)=O)ccc1 + [H]; 113.0
nitro: CS(=O)(=O)CNC(=O)c1cccc([N+](=O)[O-])c1; CS(=O)(=O)CNC(=O)c1[c]c([N+](=O)[O-])ccc1 + [H]; 114.0
fluoro: CS(=O)(=O)CNC(=O)c1cccc(F)c1; CS(=O)(=O)CNC(=O)c1[c]c(F)ccc1 + [H]; 114.1
mercapto: CS(=O)(=O)CNC(=O)c1cccc(S)c1; CS(=O)(=O)CNC(=O)c1[c]c(S)ccc1 + [H]; 115.0

cyano: N#CCOCc1ccco1; [CH2]C#N + [O]Cc1ccco1; 76.9
methoxycarbonyl: COC(=O)COCc1ccco1; [CH2]C(=O)OC + [O]Cc1ccco1; 80.6
H: 2-methoxymethylfuran, COCc1ccco1; [CH3] + [O]Cc1ccco1; 84.3
nitro: O=[N+]([O-])COCc1ccco1; [CH2][N+](=O)[O-] + [O]Cc1ccco1; 88.0
methoxy: COCOCc1ccco1; [CH2]OC + [O]Cc1ccco1; 89.7
phenoxy: c1ccc(OCOCc2ccco2)cc1; [CH2]Oc1ccccc1 + [O]Cc1ccco1; 90.5

tert-butyl: COC(=O)c1cncc(C(C)(C)C)c1; COC(=O)c1[c]ncc(C(C)(C)C)c1 + [H]; 108.1
H: 3-methoxycarbonylpyridine, COC(=O)c1cccnc1; COC(=O)c1[c]nccc1 + [H]; 108.2
aminomethyl: COC(=O)c1cncc(CN)c1; COC(=O)c1[c]ncc(CN)c1 + [H]; 108.2
isopropyl: COC(=O)c1cncc(C(C)C)c1; COC(=O)c1[c]ncc(C(C)C)c1 + [H]; 108.2
methyl: COC(=O)c1cncc(C)c1; COC(=O)c1[c]ncc(C)c1 + [H]; 108.3
benzyl: COC(=O)c1cncc(Cc2ccccc2)c1; COC(=O)c1[c]ncc(Cc2ccccc2)c1 + [H]; 108.3
hydroxymethyl: COC(=O)c1cncc(CO)c1; COC(=O)c1[c]ncc(CO)c1 + [H]; 108.3
ethyl: CCc1cncc(C(=O)OC)c1; CCc1cn[c]c(C(=O)OC)c1 + [H]; 108.3
cyclopropyl: COC(=O)c1cncc(C2CC2)c1; COC(=O)c1[c]ncc(C2CC2)c1 + [H]; 108.5
acetyl: COC(=O)c1cncc(C(C)=O)c1; COC(=O)c1[c]ncc(C(C)=O)c1 + [H]; 108.5
methoxycarbonyl: COC(=O)c1cncc(C(=O)OC)c1; COC(=O)c1[c]ncc(C(=O)OC)c1 + [H]; 108.5
carbamoyl: COC(=O)c1cncc(C(N)=O)c1; COC(=O)c1[c]ncc(C(N)=O)c1 + [H]; 108.5
phenyl: COC(=O)c1cncc(-c2ccccc2)c1; COC(=O)c1[c]ncc(-c2ccccc2)c1 + [H]; 108.5
vinyl: C=Cc1cncc(C(=O)OC)c1; C=Cc1cn[c]c(C(=O)OC)c1 + [H]; 108.5
carboxy: COC(=O)c1cncc(C(=O)O)c1; COC(=O)c1[c]ncc(C(=O)O)c1 + [H]; 108.6
ethynyl: C#Cc1cncc(C(=O)OC)c1; C#Cc1cn[c]c(C(=O)OC)c1 + [H]; 108.6
trifluoromethyl: COC(=O)c1cncc(C(F)(F)F)c1; COC(=O)c1[c]ncc(C(F)(F)F)c1 + [H]; 108.7
formyl: COC(=O)c1cncc(C=O)c1; COC(=O)c1[c]ncc(C=O)c1 + [H]; 108.7
methylsulfonyl: COC(=O)c1cncc(S(C)(=O)=O)c1; COC(=O)c1[c]ncc(S(C)(=O)=O)c1 + [H]; 108.8
acetamido: COC(=O)c1cncc(NC(C)=O)c1; COC(=O)c1[c]ncc(NC(C)=O)c1 + [H]; 108.9
mercapto: COC(=O)c1cncc(S)c1; COC(=O)c1[c]ncc(S)c1 + [H]; 109.0
cyano: COC(=O)c1cncc(C#N)c1; COC(=O)c1[c]ncc(C#N)c1 + [H]; 109.0
bromo: COC(=O)c1cncc(Br)c1; COC(=O)c1[c]ncc(Br)c1 + [H]; 109.0
acetoxy: COC(=O)c1cncc(OC(C)=O)c1; COC(=O)c1[c]ncc(OC(C)=O)c1 + [H]; 109.0
dimethylamino: COC(=O)c1cncc(N(C)C)c1; COC(=O)c1[c]ncc(N(C)C)c1 + [H]; 109.1
chloro: COC(=O)c1cncc(Cl)c1; COC(=O)c1[c]ncc(Cl)c1 + [H]; 109.1
methylthio: COC(=O)c1cncc(SC)c1; COC(=O)c1[c]ncc(SC)c1 + [H]; 109.1
amino: COC(=O)c1cncc(N)c1; COC(=O)c1[c]ncc(N)c1 + [H]; 109.2
nitro: COC(=O)c1cncc([N+](=O)[O-])c1; COC(=O)c1[c]ncc([N+](=O)[O-])c1 + [H]; 109.3
hydroxy: COC(=O)c1cncc(O)c1; COC(=O)c1[c]ncc(O)c1 + [H]; 109.3
fluoro: COC(=O)c1cncc(F)c1; COC(=O)c1[c]ncc(F)c1 + [H]; 109.4
methoxy: COC(=O)c1cncc(OC)c1; COC(=O)c1[c]ncc(OC)c1 + [H]; 109.5